**Bond strengths of CCCNC(=O)NCC(C)(C)C (calculated, gas phase, 298.15 K, ±0.02 eV)**

| bond | radicals formed | bond dissociation enthalpy (eV) |
| --- | --- | --- |
| C-H | [CH2]C(C)(C)CNC(=O)NCCC + [H] (hydrogen atom) | 4.443 |
| N-H | CCC[N]C(=O)NCC(C)(C)C + [H] (hydrogen atom) | 4.384 |
| C-H | [CH2]CCNC(=O)NCC(C)(C)C + [H] (hydrogen atom) | 4.383 |
| N-H | CCCNC(=O)[N]CC(C)(C)C + [H] (hydrogen atom) | 4.374 |
| C-H | C[CH]CNC(=O)NCC(C)(C)C + [H] (hydrogen atom) | 4.314 |
| C-H | CCCNC(=O)N[CH]C(C)(C)C + [H] (hydrogen atom) | 4.093 |
| C-N | CCCN[C]=O + CC(C)(C)C[NH] | 4.047 |
| C-N | CCC[NH] + CC(C)(C)CN[C]=O | 4.047 |
| C-H | CC[CH]NC(=O)NCC(C)(C)C + [H] (hydrogen atom) | 4.033 |
| C-N | CCCNC([NH])=O + [CH2]C(C)(C)C | 3.961 |
| C-C | [CH3] (methyl radical) + [CH2]CNC(=O)NCC(C)(C)C | 3.913 |
| C-N | [CH2]CC + CC(C)(C)CNC([NH])=O | 3.906 |
| C-C | CCCNC(=O)NC[C](C)C + [CH3] (methyl radical) | 3.836 |
| C-C | [CH2]C (ethyl radical) + [CH2]NC(=O)NCC(C)(C)C | 3.584 |
| C-C | [CH2]NC(=O)NCCC + C[C](C)C (tert-butyl radical) | 3.521 |